Bond strengths, computed (gas phase, 298.15 K, some bonds left out, from a machine-learned potential, ±1.9 kJ/mol):

c1cc2nocc2cn1

{"bond": "C-H", "radicals_formed": "[c]1onc2ccncc12 + [H] (hydrogen atom)", "bond_dissociation_enthalpy_kj_per_mol": 497}
{"bond": "C-H", "radicals_formed": "[c]1cncc2conc12 + [H] (hydrogen atom)", "bond_dissociation_enthalpy_kj_per_mol": 483}
{"bond": "C-H", "radicals_formed": "[c]1cc2nocc2cn1 + [H] (hydrogen atom)", "bond_dissociation_enthalpy_kj_per_mol": 460}
{"bond": "C-H", "radicals_formed": "[c]1nccc2nocc12 + [H] (hydrogen atom)", "bond_dissociation_enthalpy_kj_per_mol": 441}

COc1ccc(F)[nH]1

{"bond": "C-F", "radicals_formed": "COc1cc[c][nH]1 + [F] (fluorine atom)", "bond_dissociation_enthalpy_kj_per_mol": 538}
{"bond": "C-H", "radicals_formed": "COc1c[c]c(F)[nH]1 + [H] (hydrogen atom)", "bond_dissociation_enthalpy_kj_per_mol": 507}
{"bond": "C-H", "radicals_formed": "COc1[c]cc(F)[nH]1 + [H] (hydrogen atom)", "bond_dissociation_enthalpy_kj_per_mol": 504}
{"bond": "C-O", "radicals_formed": "C[O] (methoxy radical) + Fc1cc[c][nH]1", "bond_dissociation_enthalpy_kj_per_mol": 447}
{"bond": "C-H", "radicals_formed": "[CH2]Oc1ccc(F)[nH]1 + [H] (hydrogen atom)", "bond_dissociation_enthalpy_kj_per_mol": 412}
{"bond": "N-H", "radicals_formed": "COC1=CC=C(F)[N]1 + [H] (hydrogen atom)", "bond_dissociation_enthalpy_kj_per_mol": 303}
{"bond": "C-O", "radicals_formed": "[CH3] (methyl radical) + [O]c1ccc(F)[nH]1", "bond_dissociation_enthalpy_kj_per_mol": 186}

C#CCCC[N+](=O)[O-]

{"bond": "C-H", "radicals_formed": "[C]#CCCC[N+](=O)[O-] + [H] (hydrogen atom)", "bond_dissociation_enthalpy_kj_per_mol": 558}
{"bond": "C-C", "radicals_formed": "[C]#C + [CH2]CC[N+](=O)[O-]", "bond_dissociation_enthalpy_kj_per_mol": 525}
{"bond": "C-H", "radicals_formed": "C#CC[CH]C[N+](=O)[O-] + [H] (hydrogen atom)", "bond_dissociation_enthalpy_kj_per_mol": 419}
{"bond": "C-H", "radicals_formed": "C#CCC[CH][N+](=O)[O-] + [H] (hydrogen atom)", "bond_dissociation_enthalpy_kj_per_mol": 406}
{"bond": "C-C", "radicals_formed": "C#CC[CH2] + [CH2][N+](=O)[O-]", "bond_dissociation_enthalpy_kj_per_mol": 384}
{"bond": "C-H", "radicals_formed": "C#C[CH]CC[N+](=O)[O-] + [H] (hydrogen atom)", "bond_dissociation_enthalpy_kj_per_mol": 376}
{"bond": "C-C", "radicals_formed": "C#C[CH2] + [CH2]C[N+](=O)[O-]", "bond_dissociation_enthalpy_kj_per_mol": 336}
{"bond": "C-N", "radicals_formed": "C#CCC[CH2] + O=[N+][O-]", "bond_dissociation_enthalpy_kj_per_mol": 261}

C=C(O)CP(C)C

{"bond": "C-H", "radicals_formed": "[CH]=C(O)CP(C)C + [H] (hydrogen atom)", "bond_dissociation_enthalpy_kj_per_mol": 475}
{"bond": "C-O", "radicals_formed": "C=[C]CP(C)C + [OH] (hydroxyl radical)", "bond_dissociation_enthalpy_kj_per_mol": 456}
{"bond": "C-H", "radicals_formed": "[CH2]P(C)CC(=C)O + [H] (hydrogen atom)", "bond_dissociation_enthalpy_kj_per_mol": 410}
{"bond": "C-C", "radicals_formed": "C=[C]O + [CH2]P(C)C", "bond_dissociation_enthalpy_kj_per_mol": 407}
{"bond": "C-H", "radicals_formed": "C=C(O)[CH]P(C)C + [H] (hydrogen atom)", "bond_dissociation_enthalpy_kj_per_mol": 355}
{"bond": "O-H", "radicals_formed": "C=C([O])CP(C)C + [H] (hydrogen atom)", "bond_dissociation_enthalpy_kj_per_mol": 351}
{"bond": "C-P", "radicals_formed": "C=C(O)C[P]C + [CH3] (methyl radical)", "bond_dissociation_enthalpy_kj_per_mol": 312}
{"bond": "C-P", "radicals_formed": "[CH2]C(=C)O + C[P]C", "bond_dissociation_enthalpy_kj_per_mol": 257}

CC(C)C1NC1O

{"bond": "C-O", "radicals_formed": "CC(C)C1[CH]N1 + [OH] (hydroxyl radical)", "bond_dissociation_enthalpy_kj_per_mol": 434}
{"bond": "C-H", "radicals_formed": "CC(C)C1N[C]1O + [H] (hydrogen atom)", "bond_dissociation_enthalpy_kj_per_mol": 432}
{"bond": "C-H", "radicals_formed": "CC(C)[C]1NC1O + [H] (hydrogen atom)", "bond_dissociation_enthalpy_kj_per_mol": 429}
{"bond": "C-H", "radicals_formed": "[CH2]C(C)C1NC1O + [H] (hydrogen atom)", "bond_dissociation_enthalpy_kj_per_mol": 426}
{"bond": "N-H", "radicals_formed": "CC(C)C1[N]C1O + [H] (hydrogen atom)", "bond_dissociation_enthalpy_kj_per_mol": 408}
{"bond": "C-H", "radicals_formed": "C[C](C)C1NC1O + [H] (hydrogen atom)", "bond_dissociation_enthalpy_kj_per_mol": 400}
{"bond": "C-C", "radicals_formed": "C[CH]C (isopropyl radical) + OC1[CH]N1", "bond_dissociation_enthalpy_kj_per_mol": 394}
{"bond": "C-C", "radicals_formed": "[CH3] (methyl radical) + C[CH]C1NC1O", "bond_dissociation_enthalpy_kj_per_mol": 361}

COCPC(C)C

{"bond": "C-H", "radicals_formed": "[CH2]C(C)PCOC + [H] (hydrogen atom)", "bond_dissociation_enthalpy_kj_per_mol": 419}
{"bond": "C-H", "radicals_formed": "[CH2]OCPC(C)C + [H] (hydrogen atom)", "bond_dissociation_enthalpy_kj_per_mol": 403}
{"bond": "C-H", "radicals_formed": "COCP[C](C)C + [H] (hydrogen atom)", "bond_dissociation_enthalpy_kj_per_mol": 395}
{"bond": "C-H", "radicals_formed": "CO[CH]PC(C)C + [H] (hydrogen atom)", "bond_dissociation_enthalpy_kj_per_mol": 381}
{"bond": "C-C", "radicals_formed": "C[CH]PCOC + [CH3] (methyl radical)", "bond_dissociation_enthalpy_kj_per_mol": 357}
{"bond": "P-H", "radicals_formed": "COC[P]C(C)C + [H] (hydrogen atom)", "bond_dissociation_enthalpy_kj_per_mol": 344}
{"bond": "C-O", "radicals_formed": "C[O] (methoxy radical) + [CH2]PC(C)C", "bond_dissociation_enthalpy_kj_per_mol": 331}
{"bond": "C-O", "radicals_formed": "[CH3] (methyl radical) + CC(C)PC[O]", "bond_dissociation_enthalpy_kj_per_mol": 318}
{"bond": "C-P", "radicals_formed": "COC[PH] + C[CH]C (isopropyl radical)", "bond_dissociation_enthalpy_kj_per_mol": 296}
{"bond": "C-P", "radicals_formed": "[CH2]OC + CC(C)[PH]", "bond_dissociation_enthalpy_kj_per_mol": 282}

C[Si](C)(C)CC(N)O

{"bond": "O-H", "radicals_formed": "C[Si](C)(C)CC(N)[O] + [H] (hydrogen atom)", "bond_dissociation_enthalpy_kj_per_mol": 438}
{"bond": "C-H", "radicals_formed": "[CH2][Si](C)(C)CC(N)O + [H] (hydrogen atom)", "bond_dissociation_enthalpy_kj_per_mol": 424}
{"bond": "N-H", "radicals_formed": "C[Si](C)(C)CC([NH])O + [H] (hydrogen atom)", "bond_dissociation_enthalpy_kj_per_mol": 423}
{"bond": "C-H", "radicals_formed": "C[Si](C)(C)[CH]C(N)O + [H] (hydrogen atom)", "bond_dissociation_enthalpy_kj_per_mol": 413}
{"bond": "C-O", "radicals_formed": "C[Si](C)(C)C[CH]N + [OH] (hydroxyl radical)", "bond_dissociation_enthalpy_kj_per_mol": 393}
{"bond": "C-H", "radicals_formed": "C[Si](C)(C)C[C](N)O + [H] (hydrogen atom)", "bond_dissociation_enthalpy_kj_per_mol": 392}
{"bond": "C-Si", "radicals_formed": "[CH3] (methyl radical) + C[Si](C)CC(N)O", "bond_dissociation_enthalpy_kj_per_mol": 391}
{"bond": "C-Si", "radicals_formed": "C[Si](C)C + [CH2]C(N)O", "bond_dissociation_enthalpy_kj_per_mol": 384}
{"bond": "C-N", "radicals_formed": "C[Si](C)(C)C[CH]O + [NH2] (amino radical)", "bond_dissociation_enthalpy_kj_per_mol": 368}
{"bond": "C-C", "radicals_formed": "[CH2][Si](C)(C)C + N[CH]O", "bond_dissociation_enthalpy_kj_per_mol": 355}

CC1CC(=O)N(N)C1

{"bond": "C-H", "radicals_formed": "[CH2]C1CC(=O)N(N)C1 + [H] (hydrogen atom)", "bond_dissociation_enthalpy_kj_per_mol": 426}
{"bond": "C-H", "radicals_formed": "C[C]1CC(=O)N(N)C1 + [H] (hydrogen atom)", "bond_dissociation_enthalpy_kj_per_mol": 404}
{"bond": "C-H", "radicals_formed": "CC1[CH]C(=O)N(N)C1 + [H] (hydrogen atom)", "bond_dissociation_enthalpy_kj_per_mol": 399}
{"bond": "C-H", "radicals_formed": "CC1[CH]N(N)C(=O)C1 + [H] (hydrogen atom)", "bond_dissociation_enthalpy_kj_per_mol": 392}
{"bond": "C-C", "radicals_formed": "[CH3] (methyl radical) + NN1C[CH]CC1=O", "bond_dissociation_enthalpy_kj_per_mol": 370}
{"bond": "N-H", "radicals_formed": "CC1CC(=O)N([NH])C1 + [H] (hydrogen atom)", "bond_dissociation_enthalpy_kj_per_mol": 344}
{"bond": "N-N", "radicals_formed": "CC1C[N]C(=O)C1 + [NH2] (amino radical)", "bond_dissociation_enthalpy_kj_per_mol": 318}